Calculated tautomers (gas phase, 298.15 K, machine-learned potential, ±0.017 eV)

tautomer A	tautomer B	ΔH (A to B) (eV)	ΔG (A to B) (eV)	B at equilibrium (%)
CCNC(=O)C(N)CO	CCNC(O)C(N)C=O	0.846	0.831	<1
CCNC(=O)C(N)CO	CCNC(O)=C(N)CO	1.231	1.204	<1
CCNC(=O)C(N)CO	CCN=C(O)C(N)CO	0.547	0.567	<1
CCNC(=O)C(N)CO	CCNC(O)C(N)=CO	1.101	1.112	<1
CCNC(=O)C(N)O	CCN=C(O)C(N)O	0.579	0.590	<1
CCNC(=O)C(N)O	CCNC(O)C(=N)O	0.622	0.641	<1
CCNC(=O)C(N)O	CCNC(O)C(N)=O	0.087	0.094	2
CCNC(=O)C(N)O	CCNC(O)=C(N)O	1.198	1.194	<1